Computed positions (Å) and forces (kJ/mol/Å, ±0.9), a distorted molecule. Atoms in the order of the SMILES, hydrogens last

# Cc1ccc(CC=C=CS)cc1

Energy above the relaxed shape: 28.5 kJ/mol

C1: at (-2.542, 3.044, -0.315); force (121.3, 98.4, -14.5)
C2: at (-1.507, 1.977, -0.492); force (168.0, 141.2, -85.6)
C3: at (-0.249, 2.297, -1.095); force (-84.5, -206.0, 90.5)
C4: at (0.725, 1.286, -1.227); force (-55.1, -5.5, 51.7)
C5: at (0.515, -0.017, -0.724); force (-197.6, 107.9, -38.5)
C6: at (1.528, -1.078, -0.896); force (-26.5, -123.6, 26.6)
C7: at (2.160, -1.415, 0.440); force (-1.1, 73.9, -65.5)
C8: at (1.929, -2.514, 1.081); force (26.3, -84.2, 21.5)
C9: at (1.706, -3.636, 1.703); force (-149.8, 91.5, 76.6)
S10: at (0.324, -3.862, 2.837); force (72.9, -115.6, -19.1)
C11: at (-0.772, -0.293, -0.180); force (184.4, -14.5, -16.2)
C12: at (-1.706, 0.698, -0.046); force (-94.6, -36.9, 11.1)
H13: at (-2.404, 3.552, 0.645); force (-13.6, -13.8, -2.7)
H14: at (-2.430, 3.828, -1.083); force (-8.0, -33.7, 20.1)
H15: at (-3.519, 2.655, -0.371); force (-113.3, -42.2, 1.4)
H16: at (-0.067, 3.282, -1.425); force (19.8, 84.6, -42.0)
H17: at (1.660, 1.494, -1.723); force (15.2, 14.3, -2.2)
H18: at (1.068, -2.003, -1.312); force (27.6, 60.6, 24.6)
H19: at (2.255, -0.726, -1.601); force (62.2, 4.4, -31.1)
H20: at (2.750, -0.635, 0.898); force (15.0, 9.1, 9.5)
H21: at (2.279, -4.509, 1.643); force (86.5, -91.2, -26.4)
H22: at (-0.126, -2.651, 2.765); force (-39.4, 116.9, -9.8)
H23: at (-0.992, -1.285, 0.174); force (-1.4, -24.3, 4.5)
H24: at (-2.672, 0.458, 0.368); force (-14.4, -11.2, 15.2)

Bond to hydrogen, length, relaxed length, force on H away from its neighbour:
C1–H13 1.095 1.092 -10.5
C1–H14 1.103 1.089 -38.8
C1–H15 1.053 1.088 120.6
C3–H16 1.055 1.083 95.6
C4–H17 1.079 1.081 16.9
C6–H18 1.114 1.090 -70.9
C6–H19 1.072 1.091 64.1
C7–H20 1.080 1.085 18.8
C9–H21 1.046 1.082 125.0
S10–H22 1.294 1.338 123.7
C11–H23 1.076 1.083 24.2
C12–H24 1.078 1.082 21.2